Proton affinities (calculated, gas phase, 298.15 K, machine-learned potential, ±0.6 kcal/mol):

CSC1CCCC1N[N+](=O)[O-]:

| ion formed | atom | proton affinity (kcal/mol) |
| --- | --- | --- |
| C[SH+]C1CCCC1N[N+](=O)[O-] | S | 204.1 |
| CSC1CCCC1[NH2+][N+](=O)[O-] | N | 197.2 |

CSc1oc(C=O)cc1Cc1ccccc1:

| ion formed | atom | proton affinity (kcal/mol) |
| --- | --- | --- |
| CSc1oc(C=[OH+])cc1Cc1ccccc1 | O | 217.3 |
| C[SH+]c1oc(C=O)cc1Cc1ccccc1 | S | 196.9 |